Relaxed molecules: calculated positions (Å); atoms in the order of the SMILES, hydrogens last

## C=CC[C@@H]1C=C[C@H](c2ccc(N)cc2)C=C1

Bonds of each atom but hydrogen, with their lengths:
C1: C2 1.33, H17 1.08, H18 1.08
C2: C1 1.33, C3 1.50, H19 1.08
C3: C2 1.50, C4 1.55, H20 1.10, H21 1.09
C4: C3 1.55, C5 1.49, C16 1.51, H22 1.09
C5: C4 1.49, C6 1.33, H23 1.09
C6: C5 1.33, C7 1.50, H24 1.08
C7: C6 1.50, C8 1.52, C15 1.51, H25 1.09
C8: C7 1.52, C9 1.39, C14 1.39
C9: C8 1.39, C10 1.39, H26 1.08
C10: C9 1.39, C11 1.40, H27 1.08
C11: C10 1.40, N12 1.40, C13 1.39
N12: C11 1.40, H28 1.01, H29 1.01
C13: C11 1.39, C14 1.38, H30 1.08
C14: C8 1.39, C13 1.38, H31 1.09
C15: C7 1.51, C16 1.33, H32 1.08
C16: C4 1.51, C15 1.33, H33 1.08

Double bonds: C1=C2, C5=C6, C15=C16
Aromatic bonds: C8:C9, C8:C14, C9:C10, C10:C11, C11:C13, C13:C14

C1: at (-1.49, -1.73, -2.71)
C2: at (-0.92, -2.25, -1.63)
C3: at (-1.66, -3.02, -0.58)
C4: at (-1.59, -2.37, 0.82)
C5: at (-2.25, -1.03, 0.83)
C6: at (-1.67, 0.10, 1.23)
C7: at (-0.25, 0.18, 1.72)
C8: at (0.56, 1.18, 0.91)
C9: at (1.36, 2.13, 1.54)
C10: at (2.13, 3.03, 0.81)
C11: at (2.11, 2.99, -0.59)
N12: at (2.83, 3.93, -1.34)
C13: at (1.31, 2.04, -1.22)
C14: at (0.55, 1.15, -0.48)
C15: at (0.42, -1.17, 1.72)
C16: at (-0.17, -2.29, 1.32)
H17: at (-2.55, -1.84, -2.90)
H18: at (-0.91, -1.18, -3.44)
H19: at (0.14, -2.11, -1.46)
H20: at (-1.24, -4.03, -0.50)
H21: at (-2.71, -3.13, -0.87)
H22: at (-2.15, -3.03, 1.49)
H23: at (-3.28, -0.99, 0.48)
H24: at (-2.22, 1.03, 1.20)
H25: at (-0.26, 0.55, 2.75)
H26: at (1.38, 2.18, 2.62)
H27: at (2.73, 3.77, 1.31)
H28: at (3.64, 4.30, -0.86)
H29: at (3.08, 3.61, -2.26)
H30: at (1.28, 2.00, -2.30)
H31: at (-0.07, 0.42, -0.99)
H32: at (1.45, -1.19, 2.05)
H33: at (0.38, -3.22, 1.33)

## O=C(OC[C@H]1CO1)OC[C@H]1CO1

Bonds of each atom but hydrogen, with their lengths:
O1: C2 1.21
C2: O1 1.21, O3 1.33, O8 1.33
O3: C2 1.33, C4 1.44
C4: O3 1.44, C5 1.50, H13 1.09, H14 1.09
C5: C4 1.50, C6 1.46, O7 1.42, H15 1.08
C6: C5 1.46, O7 1.43, H16 1.08, H17 1.09
O7: C5 1.42, C6 1.43
O8: C2 1.33, C9 1.44
C9: O8 1.44, C10 1.50, H18 1.09, H19 1.09
C10: C9 1.50, C11 1.46, O12 1.42, H20 1.09
C11: C10 1.46, O12 1.43, H21 1.08, H22 1.08
O12: C10 1.42, C11 1.43

Double bond: O1=C2

O1: at (-0.02, -0.17, 0.66)
C2: at (0.03, 0.14, -0.51)
O3: at (-0.06, -0.69, -1.54)
C4: at (-0.18, -2.08, -1.20)
C5: at (1.17, -2.70, -1.01)
C6: at (1.72, -2.89, 0.33)
O7: at (1.14, -3.98, -0.39)
O8: at (0.18, 1.37, -0.99)
C9: at (0.23, 2.41, 0.00)
C10: at (-1.15, 2.86, 0.36)
C11: at (-1.80, 2.38, 1.58)
O12: at (-1.21, 3.68, 1.52)
H13: at (-0.69, -2.53, -2.05)
H14: at (-0.78, -2.20, -0.30)
H15: at (1.85, -2.61, -1.85)
H16: at (2.79, -2.95, 0.46)
H17: at (1.14, -2.54, 1.18)
H18: at (0.79, 3.22, -0.47)
H19: at (0.76, 2.07, 0.89)
H20: at (-1.77, 3.19, -0.47)
H21: at (-1.27, 1.66, 2.19)
H22: at (-2.88, 2.37, 1.64)

## C[S@](=O)CCO

Bonds of each atom but hydrogen, with their lengths:
C1: S2 1.79, H7 1.08, H8 1.09, H9 1.09
S2: C1 1.79, O3 1.49, C4 1.81
O3: S2 1.49
C4: S2 1.81, C5 1.53, H10 1.09, H11 1.09
C5: C4 1.53, O6 1.40, H12 1.10, H13 1.09
O6: C5 1.40, H14 0.96

Double bond: S2=O3

C1: at (-0.85, 1.08, 1.73)
S2: at (0.26, 1.09, 0.33)
O3: at (-0.52, 1.59, -0.84)
C4: at (0.37, -0.70, 0.12)
C5: at (0.91, -1.00, -1.28)
O6: at (-0.06, -0.78, -2.27)
H7: at (-1.77, 0.58, 1.45)
H8: at (-0.36, 0.58, 2.57)
H9: at (-1.05, 2.12, 1.99)
H10: at (1.04, -1.07, 0.90)
H11: at (-0.62, -1.14, 0.24)
H12: at (1.81, -0.40, -1.46)
H13: at (1.20, -2.05, -1.33)
H14: at (-0.38, 0.12, -2.14)

## N[C@H](C(=O)NCO)c1ccc([N+](=O)[O-])cc1

Bonds of each atom but hydrogen, with their lengths:
N1: C2 1.46, H17 1.01, H18 1.01
C2: N1 1.46, C3 1.54, C8 1.51, H19 1.09
C3: C2 1.54, O4 1.22, N5 1.34
O4: C3 1.22
N5: C3 1.34, C6 1.45, H20 1.01
C6: N5 1.45, O7 1.40, H21 1.09, H22 1.09
O7: C6 1.40, H23 0.96
C8: C2 1.51, C9 1.39, C16 1.40
C9: C8 1.39, C10 1.39, H24 1.08
C10: C9 1.39, C11 1.38, H25 1.08
C11: C10 1.38, N12 1.46, C15 1.39
N12: C11 1.46, O13 1.22, O14 1.22
O13: N12 1.22
O14: N12 1.22
C15: C11 1.39, C16 1.38, H26 1.07
C16: C8 1.40, C15 1.38, H27 1.08

Double bonds: C3=O4, N12=O13
Aromatic bonds: C8:C9, C8:C16, C9:C10, C10:C11, C11:C15, C15:C16

N1: at (-1.60, -1.25, -1.48)
C2: at (-0.92, -1.25, -0.19)
C3: at (-1.67, -0.35, 0.81)
O4: at (-1.57, -0.53, 2.01)
N5: at (-2.39, 0.64, 0.27)
C6: at (-3.14, 1.52, 1.14)
O7: at (-4.17, 0.86, 1.82)
C8: at (0.49, -0.72, -0.31)
C9: at (0.86, 0.13, -1.35)
C10: at (2.15, 0.64, -1.42)
C11: at (3.05, 0.30, -0.43)
N12: at (4.41, 0.84, -0.49)
O13: at (4.69, 1.58, -1.42)
O14: at (5.19, 0.52, 0.39)
C15: at (2.71, -0.54, 0.63)
C16: at (1.42, -1.04, 0.68)
H17: at (-2.46, -1.78, -1.41)
H18: at (-1.02, -1.71, -2.17)
H19: at (-0.87, -2.23, 0.29)
H20: at (-2.53, 0.63, -0.73)
H21: at (-3.59, 2.30, 0.53)
H22: at (-2.44, 1.96, 1.85)
H23: at (-3.74, 0.26, 2.43)
H24: at (0.14, 0.40, -2.11)
H25: at (2.46, 1.30, -2.22)
H26: at (3.44, -0.77, 1.38)
H27: at (1.12, -1.68, 1.50)

## OCC/C=C/C=C/c1cccs1

Bonds of each atom but hydrogen, with their lengths:
O1: C2 1.41, H13 0.95
C2: O1 1.41, C3 1.52, H14 1.10, H15 1.09
C3: C2 1.52, C4 1.49, H16 1.09, H17 1.09
C4: C3 1.49, C5 1.34, H18 1.09
C5: C4 1.34, C6 1.45, H19 1.08
C6: C5 1.45, C7 1.35, H20 1.09
C7: C6 1.35, C8 1.45, H21 1.09
C8: C7 1.45, C9 1.37, S12 1.72
C9: C8 1.37, C10 1.42, H22 1.08
C10: C9 1.42, C11 1.37, H23 1.08
C11: C10 1.37, S12 1.71, H24 1.07
S12: C8 1.72, C11 1.71

Double bonds: C4=C5, C6=C7
Aromatic bonds: C8:C9, C8:S12, C9:C10, C10:C11, C11:S12

O1: at (-1.28, 2.90, -2.71)
C2: at (-1.84, 3.62, -1.63)
C3: at (-2.35, 2.70, -0.53)
C4: at (-1.23, 1.92, 0.08)
C5: at (-1.03, 0.61, -0.12)
C6: at (0.08, -0.13, 0.44)
C7: at (0.26, -1.45, 0.24)
C8: at (1.35, -2.25, 0.77)
C9: at (1.52, -3.60, 0.60)
C10: at (2.68, -4.11, 1.24)
C11: at (3.37, -3.13, 1.90)
S12: at (2.62, -1.60, 1.73)
H13: at (-0.65, 2.28, -2.35)
H14: at (-1.11, 4.33, -1.22)
H15: at (-2.66, 4.20, -2.05)
H16: at (-2.84, 3.31, 0.23)
H17: at (-3.09, 2.02, -0.95)
H18: at (-0.52, 2.47, 0.69)
H19: at (-1.73, 0.05, -0.73)
H20: at (0.79, 0.42, 1.05)
H21: at (-0.45, -1.99, -0.38)
H22: at (0.83, -4.21, 0.03)
H23: at (2.99, -5.14, 1.23)
H24: at (4.28, -3.22, 2.46)

## O=P(O)(O)O/C=C/CCO

Bonds of each atom but hydrogen, with their lengths:
O1: P2 1.45
P2: O1 1.45, O3 1.58, O4 1.57, O5 1.57
O3: P2 1.58, H11 0.96
O4: P2 1.57, H12 0.97
O5: P2 1.57, C6 1.39
C6: O5 1.39, C7 1.32, H13 1.08
C7: C6 1.32, C8 1.50, H14 1.08
C8: C7 1.50, C9 1.52, H15 1.10, H16 1.09
C9: C8 1.52, O10 1.41, H17 1.09, H18 1.08
O10: C9 1.41, H19 0.96

Double bonds: O1=P2, C6=C7

O1: at (-0.27, 2.46, 2.33)
P2: at (0.25, 1.12, 2.55)
O3: at (-0.83, 0.02, 2.89)
O4: at (1.29, 0.96, 3.72)
O5: at (1.02, 0.46, 1.35)
C6: at (0.48, 0.55, 0.07)
C7: at (0.82, -0.33, -0.86)
C8: at (0.27, -0.27, -2.25)
C9: at (-0.70, -1.41, -2.51)
O10: at (-1.85, -1.33, -1.69)
H11: at (-1.61, 0.40, 3.31)
H12: at (1.80, 1.77, 3.85)
H13: at (-0.17, 1.40, -0.09)
H14: at (1.49, -1.14, -0.60)
H15: at (1.09, -0.33, -2.98)
H16: at (-0.25, 0.67, -2.42)
H17: at (-0.20, -2.37, -2.37)
H18: at (-1.06, -1.38, -3.53)
H19: at (-1.55, -1.26, -0.78)